# Reaction thermochemistry (calculated, isolated molecules, 298.15 K, from a machine-learned potential, ±0.7 kcal/mol)

reaction	type	heat of reaction (kcal/mol)	Gibbs energy of reaction (kcal/mol)
CC(C)COC(=O)C(O)C(F)(F)F + water, O ⇌ CC(C)CO + O=C(O)C(O)C(F)(F)F	hydrolysis of the C(=O)-O bond	6.4	4.5
CC(C)COC(=O)C(O)C(N)=O + water, O ⇌ CC(C)COC(=O)C(O)C(=O)O + ammonia, N	hydrolysis of the C(=O)-N bond	4.4	4.4
CC(C)COC(=O)C(O)CN ⇌ CC(C)COC(=O)C(=O)CN + hydrogen, [H][H]	loss of hydrogen from the alcohol	22.8	13.0
CC(C)COC(=O)C(O)F + methane, C ⇌ isobutane, CC(C)C + COC(=O)C(O)F	exchange of groups with methane	5.9	4.2
CC(C)COC(=O)C(O)S(C)(=O)=O + chlorine, ClCl ⇌ CC(C)(Cl)COC(=O)C(O)S(C)(=O)=O + hydrogen chloride, Cl	chlorination of a saturated carbon	-33.0	-32.0
CC(C)COC(=O)C(O)[N+](=O)[O-] + chlorine, ClCl ⇌ CC(C)COC(=O)C(O)(Cl)[N+](=O)[O-] + hydrogen chloride, Cl	chlorination of a saturated carbon	-24.1	-23.3